Computed reaction enthalpies from bond strengths (gas phase, 298.15 K, bond dissociation enthalpies in kJ/mol, ±2 kJ/mol)

CCC(Br)C(C)(C)C + ClCl -> CCC(Br)C(C)(C)Cl + CCl: ΔH -98.8 kJ/mol
  broken: C-C in CCC(Br)C(C)(C)C 341.4, Cl-Cl in ClCl 242.0
  formed: C-Cl in CCC(Br)C(C)(C)Cl 332.5, C-Cl in CCl 349.7